Bonds broken and formed (calculated, isolated molecules, 298.15 K, bond dissociation enthalpies in kJ/mol, ±2 kJ/mol)

O=C1C=CC(=O)O1 + S -> O=C1C=C(S)C(=O)O1 + [H][H]
Broken: C-H in O=C1C=CC(=O)O1 497.6, S-H in S 380.5
Formed: C-S in O=C1C=C(S)C(=O)O1 409.4, H-H in [H][H] 435.4
ΔH = 878.1 - 844.8 = 33.3 kJ/mol

O=CC1=CC(=O)OC1=O + N -> NC1=CC(=O)OC1=O + C=O
Broken: C-C in O=CC1=CC(=O)OC1=O 417.1, N-H in N 448.6
Formed: C-N in NC1=CC(=O)OC1=O 495.9, C-H in C=O 368.5
ΔH = 865.7 - 864.4 = 1.3 kJ/mol